Bonds broken and formed, calculated (isolated molecules, 298.15 K, bond dissociation enthalpies in kJ/mol, from a machine-learned potential, ±2 kJ/mol)

CC(CCC#N)P(=O)(O)O + C -> CCC#N + CC(C)P(=O)(O)O; broken C-C in CC(CCC#N)P(=O)(O)O 349.2, C-H in C 438.0; formed C-C in CCC#N 350.1, C-H in CC(C)P(=O)(O)O 424.3; ΔH 787.2 - 774.4 = 12.8 kJ/mol